Calculated conformers (isolated molecules, atoms numbered as in the SMILES, hydrogens last, ±0.004 eV):

N#C/C(CCO)=N\O

conformer: shape, relative energy (eV)
1: C2-C3-C4-C5 52°; C3-C4-C5-O6 60°; C4-C5-O6-H13 -170°; C3-N7-O8-H14 -179°, 0.000
2: C2-C3-C4-C5 63°; C3-C4-C5-O6 57°; C4-C5-O6-H13 61°; C3-N7-O8-H14 -180°, 0.018
3: C2-C3-C4-C5 -65°; C3-C4-C5-O6 177°; C4-C5-O6-H13 -178°; C3-N7-O8-H14 -180°, 0.024
4: C2-C3-C4-C5 -67°; C3-C4-C5-O6 175°; C4-C5-O6-H13 70°; C3-N7-O8-H14 -179°, 0.040
5: C2-C3-C4-C5 -84°; C3-C4-C5-O6 61°; C4-C5-O6-H13 -174°; C3-N7-O8-H14 -179°, 0.051

N#C/C(CO)=N/O

1: C2-C3-C4-O5 118°; C3-C4-O5-H10 63°; C3-N6-O7-H11 -179°; hydrogen bond O5-H···O7 2.16 Å, 0.000
2: C2-C3-C4-O5 20°; C3-C4-O5-H10 -64°; C3-N6-O7-H11 179°, 0.018
3: C2-C3-C4-O5 0°; C3-C4-O5-H10 179°; C3-N6-O7-H11 -180°, 0.060
4: C2-C3-C4-O5 -139°; C3-C4-O5-H10 69°; C3-N6-O7-H11 -15°; hydrogen bond O7-H···O5 1.84 Å, 0.177

N#C/C(CO)=N\O

1: C2-C3-C4-O5 -177°; C3-C4-O5-H10 -10°; C3-N6-O7-H11 180°; hydrogen bond O5-H···N6 2.09 Å, 0.000
2: C2-C3-C4-O5 59°; C3-C4-O5-H10 -73°; C3-N6-O7-H11 -179°, 0.008
3: C2-C3-C4-O5 -61°; C3-C4-O5-H10 161°; C3-N6-O7-H11 179°, 0.051

N#C/C(Cc1ccc(C(F)(F)F)cc1)=N/O

1: C2-C3-C4-C5 -81°; C3-C4-C5-C6 -84°; C7-C8-C9-F10 155°; C3-N15-O16-H23 178°, 0.000
2: C2-C3-C4-C5 -81°; C3-C4-C5-C6 -90°; C7-C8-C9-F10 -159°; C3-N15-O16-H23 179°, 0.000
3: C2-C3-C4-C5 79°; C3-C4-C5-C6 -98°; C7-C8-C9-F10 17°; C3-N15-O16-H23 -178°, 0.001
4: C2-C3-C4-C5 -77°; C3-C4-C5-C6 107°; C7-C8-C9-F10 -15°; C3-N15-O16-H23 178°, 0.004

N#C/C(Cc1ccccc1)=N\O

1: C2-C3-C4-C5 66°; C3-C4-C5-C6 -104°; C3-N11-O12-H20 -180°, 0.000
2: C2-C3-C4-C5 63°; C3-C4-C5-C6 -97°; C3-N11-O12-H20 180°, 0.000
3: C2-C3-C4-C5 -64°; C3-C4-C5-C6 -68°; C3-N11-O12-H20 0°, 0.130

N#CC/C(=N/O)c1ccc([N+](=O)[O-])cc1

1: C2-C3-C4-N5 114°; C4-N5-O6-H18 178°; C3-C4-C7-C8 61°; C9-C10-N11-O12 1°, 0.000
2: C2-C3-C4-N5 -127°; C4-N5-O6-H18 177°; C3-C4-C7-C8 -137°; C9-C10-N11-O12 -179°, 0.001
3: C2-C3-C4-N5 -110°; C4-N5-O6-H18 -177°; C3-C4-C7-C8 -53°; C9-C10-N11-O12 -1°, 0.001
4: C2-C3-C4-N5 122°; C4-N5-O6-H18 -178°; C3-C4-C7-C8 -48°; C9-C10-N11-O12 -1°, 0.002